**Calculated bond dissociation enthalpies (gas phase, 298.15 K, ±2 kJ/mol)**

CC(C)CC(C)C#N:

bond	radicals formed	bond dissociation enthalpy (kJ/mol)
C-C	[CH3] + C[CH]CC(C)C#N	370.3
C-C	C[CH]C + [CH2]C(C)C#N	374.7
C-C	[CH2]C(C)C + C[CH]C#N	341.9
C-C	CC(C)C[CH]C#N + [CH3]	342.9
C-C	C[CH]CC(C)C + [C]#N	501.4
C-H	[CH2]C(C)CC(C)C#N + [H]	426.4
C-H	C[C](C)CC(C)C#N + [H]	404.7
C-H	CC(C)[CH]C(C)C#N + [H]	420.6
C-H	C[C](C#N)CC(C)C + [H]	375.7
C-H	[CH2]C(C#N)CC(C)C + [H]	433.1

OB(O)C=CC(F)(F)F:

bond	radicals formed	bond dissociation enthalpy (kJ/mol)
B-O	[OH] + O[B]C=CC(F)(F)F	623.6
C-B	O[B]O + [CH]=CC(F)(F)F	490.6
C-C	[CH]=CB(O)O + F[C](F)F	446.1
C-F	OB(O)C=C[C](F)F + [F]	469.8
O-H	[O]B(O)C=CC(F)(F)F + [H]	484.6
C-H	OB(O)[C]=CC(F)(F)F + [H]	442.0
C-H	OB(O)C=[C]C(F)(F)F + [H]	466.1